Proton affinities (computed, gas phase, 298.15 K, machine-learned potential, ±0.5 kcal/mol)

NC(=O)C1CCCSC1:

| ion formed | atom | proton affinity (kcal/mol) |
| --- | --- | --- |
| NC(=[OH+])C1CCCSC1 | O | 219.7 |
| NC(=O)C1CCC[SH+]C1 | S | 207.4 |

COC(O)(O)Cc1ccc(C#N)cc1:

| ion formed | atom | proton affinity (kcal/mol) |
| --- | --- | --- |
| COC(O)(O)Cc1ccc(C#[NH+])cc1 | N | 198.9 |